Bond dissociation enthalpy by substituent (calculated, gas phase, 298.15 K, ±2 kJ/mol):

substituent	molecule	product	bond dissociation enthalpy (kJ/mol)
vinyl	C=CCC(=N)c1ccc(C)cc1	[CH2]C=C + Cc1ccc([C]=N)cc1	308
ethynyl	C#CCC(=N)c1ccc(C)cc1	C#C[CH2] + Cc1ccc([C]=N)cc1	324
dimethylphosphino	Cc1ccc(C(=N)CP(C)C)cc1	Cc1ccc([C]=N)cc1 + [CH2]P(C)C	349
ethyl	CCCC(=N)c1ccc(C)cc1	[CH2]CC + Cc1ccc([C]=N)cc1	367
trifluoromethoxy	Cc1ccc(C(=N)COC(F)(F)F)cc1	Cc1ccc([C]=N)cc1 + [CH2]OC(F)(F)F	367

substituent	molecule	product	bond dissociation enthalpy (kJ/mol)
dimethylamino	CCCCCCCN(C)C	[CH2]CCCC + [CH2]CN(C)C	368
benzyl	CCCCCCCCc1ccccc1	[CH2]CCCC + [CH2]CCc1ccccc1	371
formyl	CCCCCCCC=O	[CH2]CCCC + [CH2]CC=O	372
amino	CCCCCCCN	[CH2]CCCC + [CH2]CN	372
trifluoromethyl	CCCCCCCC(F)(F)F	[CH2]CCCC + [CH2]CC(F)(F)F	375

substituent	molecule	product	bond dissociation enthalpy (kJ/mol)
H	O=CCCO	O=C[CH]CO + [H]	388
benzyl	O=CCC(O)Cc1ccccc1	O=C[CH]C(O)Cc1ccccc1 + [H]	390
2-thienyl	O=CCC(O)c1cccs1	O=C[CH]C(O)c1cccs1 + [H]	391
4-pyridyl	O=CCC(O)c1ccncc1	O=C[CH]C(O)c1ccncc1 + [H]	392
ethynyl	C#CC(O)CC=O	C#CC(O)[CH]C=O + [H]	393